# Calculated reaction enthalpies from bond strengths (gas phase, 298.15 K, bond dissociation enthalpies in kJ/mol, ±2 kJ/mol)

Oc1c[nH]c2cc(F)ccc12 + methane, C → COc1c[nH]c2cc(F)ccc12 + hydrogen, [H][H]: ΔH 90 kJ/mol
  broken: O-H in Oc1c[nH]c2cc(F)ccc12 314, C-H in methane, C 438
  formed: O-C in COc1c[nH]c2cc(F)ccc12 227, H-H in hydrogen, [H][H] 435

Oc1ccc2c(-c3ccccc3)c[nH]c2c1 + ammonia, N → Nc1ccc2c(-c3ccccc3)c[nH]c2c1 + water, O: ΔH -15 kJ/mol
  broken: C-O in Oc1ccc2c(-c3ccccc3)c[nH]c2c1 464, N-H in ammonia, N 449
  formed: C-N in Nc1ccc2c(-c3ccccc3)c[nH]c2c1 432, O-H in water, O 496